One bond to hydrogen stretched or pressed: computed positions (Å) and forces (eV/Å, ±0.009); atoms in the order of the SMILES, hydrogens last

molecule	bond	relaxed length (Å)	length (Å)	force on H, away from its neighbour (eV/Å)	energy above the relaxed shape (eV)
CO/C=N/OC(=O)CNC(C)=O	C1–H15	1.088	1.415	-4.519	1.000

# CO/C=N/OC(=O)CNC(C)=O

22
positions, forces
C -2.779 2.080 -1.876 0.449 -3.564 -0.653
O -3.546 2.139 -0.667 0.210 -0.136 -0.467
C -2.976 1.595 0.396 0.084 -0.066 0.146
N -1.823 1.050 0.337 0.000 0.009 0.008
O -1.503 0.582 1.642 -0.038 0.010 0.020
C -0.330 -0.093 1.686 -0.005 0.007 -0.075
O 0.038 -0.520 2.744 0.013 -0.011 0.058
C 0.428 -0.259 0.395 0.004 0.005 0.003
N 1.625 -1.002 0.672 -0.026 0.006 0.049
C 2.425 -1.413 -0.340 0.040 -0.017 -0.026
C 3.622 -2.237 0.062 0.008 -0.001 -0.002
O 2.180 -1.137 -1.503 -0.006 0.008 -0.008
H -3.384 2.571 -2.628 -0.027 -0.258 -0.074
H -1.831 2.597 -1.741 0.076 -0.320 -0.033
H -2.529 0.733 -2.229 -0.762 4.318 1.095
H -3.568 1.657 1.301 0.002 0.007 -0.025
H 0.646 0.720 -0.031 -0.003 0.002 -0.005
H -0.197 -0.769 -0.339 -0.003 0.002 -0.005
H 1.796 -1.264 1.628 0.002 -0.001 -0.009
H 3.479 -3.254 -0.299 -0.002 0.007 -0.003
H 3.780 -2.259 1.137 -0.001 0.001 -0.003
H 4.502 -1.829 -0.429 -0.013 -0.005 0.009